# Electron affinities of radicals, computed (gas phase, 298.15 K, ±2 kJ/mol)

| radical | anion | electron affinity (kJ/mol) |
| --- | --- | --- |
| [NH]S(=O)(=O)c1cccs1 | [NH-]S(=O)(=O)c1cccs1 | 336 |
| [NH]S(=O)(=O)c1ccco1 | [NH-]S(=O)(=O)c1ccco1 | 346 |
| [NH]S(=O)(=O)c1ccns1 | [NH-]S(=O)(=O)c1ccns1 | 366 |
| [NH]S(=O)(=O)c1ccno1 | [NH-]S(=O)(=O)c1ccno1 | 375 |